**Computed isomers (isolated molecules, 298.15 K)**

C11H9F3 (±3 kJ/mol)

| isomer | relative enthalpy (kJ/mol) |
| --- | --- |
| FC(F)(F)/C=C/C=C/c1ccccc1 | 0 |
| FC(F)(F)c1ccc(C2=CCC2)cc1 | 43 |
| CC#C[C@@H](c1ccccc1)C(F)(F)F | 69 |

C16H16N2O3S (±1.3 kJ/mol)

| isomer | relative enthalpy (kJ/mol) |
| --- | --- |
| O=C[C@@H]1CO[C@H](S)[C@@H](C(=O)Nc2ccc3ccncc3c2)C1 | 0 |
| O=C[C@@H]1CO[C@@H](S)[C@@H](C(=O)Nc2ccc3ccncc3c2)C1 | 2 |
| O=C[C@@H]1CO[C@@H](S)[C@H](C(=O)Nc2ccc3ccncc3c2)C1 | 6 |
| O=C[C@@H]1CO[C@H](S)[C@H](C(=O)Nc2ccc3ccncc3c2)C1 | 8 |

C15H14OS (±1.1 kJ/mol)

| isomer | relative enthalpy (kJ/mol) |
| --- | --- |
| C=C(CO/C=C\c1ccccc1)c1cccs1 | 0 |
| C=C(CO/C=C/c1ccccc1)c1cccs1 | 2 |

C8H16N2S (±0.9 kJ/mol)

| isomer | relative enthalpy (kJ/mol) |
| --- | --- |
| N[C@@H]1NCC[C@@H]2SCCC[C@@H]12 | 0 |
| N[C@@H]1NCC[C@H]2SCCC[C@H]12 | 5 |
| N[C@@H]1NCC[C@@H]2SCCC[C@H]12 | 6 |
| N[C@@H]1NCC[C@H]2SCCC[C@@H]12 | 26 |

C12H8N2O4 (±1.2 kJ/mol)

| isomer | relative enthalpy (kJ/mol) |
| --- | --- |
| N#Cc1ccc([C@@H]2C(=O)NC(=O)[C@H]2C(=O)O)cc1 | 0 |
| N#Cc1ccc([C@@H]2C(=O)NC(=O)[C@@H]2C(=O)O)cc1 | 11 |

C8H16NP (±0.8 kJ/mol)

| isomer | relative enthalpy (kJ/mol) |
| --- | --- |
| CP(C)[C@@H]1N[C@H]1C1CCC1 | 0 |
| CP(C)[C@@H]1N[C@@H]1C1CCC1 | 7 |

C4H8O2Si (±0.7 kJ/mol)

| isomer | relative enthalpy (kJ/mol) |
| --- | --- |
| O=C/C=C(\O)C[SiH3] | 0 |
| O=C/C=C(/O)C[SiH3] | 35 |

C4H3Cl (±0.6 kJ/mol)

| isomer | relative enthalpy (kJ/mol) |
| --- | --- |
| C#C/C=C\Cl | 0 |
| C#C/C=C/Cl | 1 |